## Tautomeric equilibria, calculated (gas phase, 298.15 K, from a machine-learned potential, ±2 kJ/mol)

tautomer A,tautomer B,ΔH (A to B) (kJ/mol),ΔG (A to B) (kJ/mol),B at equilibrium (%)
CC(=O)CCOCC(F)F,C=C(O)CCOCC(F)F,45.8,48.3,<1
CC(=O)CCOCC(F)F,CC(O)=CCOCC(F)F,34.5,37.2,<1
CC(=O)CCOCCC(=O)O,C=C(O)CCOCCC(=O)O,49.5,51.1,<1
CC(=O)CCOCCC(=O)O,CC(O)=CCOCC=C(O)O,128.5,130.3,<1
CC(=O)CCOCCC(=O)O,CC(=O)CCOCC=C(O)O,91.6,92.8,<1
CC(=O)CCOCCC(=O)O,CC(O)=CCOCCC(=O)O,36.4,36.7,<1
CC(=O)CCOCc1ccc(C(F)(F)F)cc1,C=C(O)CCOCc1ccc(C(F)(F)F)cc1,47.2,50.2,<1
CC(=O)CCOCc1ccc(C(F)(F)F)cc1,CC(O)=CCOCc1ccc(C(F)(F)F)cc1,40.1,41.9,<1